Isomers, calculated (gas phase, 298.15 K):

C11H18FNO2S (±1.1 kJ/mol):

| isomer | ΔH relative to the lowest isomer listed (kJ/mol) |
| --- | --- |
| CC[C@@H](S[C@@]1(F)C[C@H]2CCC[C@H]2O1)C(N)=O | 0 |
| CC[C@@H](S[C@]1(F)C[C@@H]2CCC[C@@H]2O1)C(N)=O | 0 |
| CC[C@@H](S[C@@]1(F)C[C@@H]2CCC[C@H]2O1)C(N)=O | 56 |
| CC[C@@H](S[C@@]1(F)C[C@H]2CCC[C@@H]2O1)C(N)=O | 56 |

C3H8N2O3 (±1.5 kJ/mol):

| isomer | ΔH relative to the lowest isomer listed (kJ/mol) |
| --- | --- |
| COCN(N)C(=O)O | 0 |
| CN(C)N(O)C(=O)O | 124 |

C9H11NO (±2 kJ/mol):

| isomer | ΔH relative to the lowest isomer listed (kJ/mol) |
| --- | --- |
| CC(=O)c1c(C)ccnc1C | 0 |
| c1cc2c(cn1)CCOCC2 | 39 |
| C=C[C@@H](C)Oc1cccnc1 | 108 |
| C[C@@H](/C=N/O)c1ccccc1 | 147 |
| CCO/N=C/c1ccccc1 | 168 |
| C#Cc1nc(C(C)(C)C)co1 | 187 |
| c1oc(C2CC2)nc1C1CC1 | 192 |
| C#C[C@@H]1[C@@H](OC)CC[C@@H]1C#N | 235 |

C8H13NO4S (±1 kJ/mol):

| isomer | ΔH relative to the lowest isomer listed (kJ/mol) |
| --- | --- |
| C=C[C@@H](NC(C)=O)OC(=O)C[S@@](C)=O | 0 |
| C=C[C@@H](NC(C)=O)OC(=O)C[S@](C)=O | 6 |

C5H9NO4 (±0.8 kJ/mol):

| isomer | ΔH relative to the lowest isomer listed (kJ/mol) |
| --- | --- |
| NC(=O)[C@@H]1CO[C@@H](OO)C1 | 0 |
| NC(=O)[C@@H]1CO[C@H](OO)C1 | 0 |

C7H9NO4 (±2 kJ/mol):

| isomer | ΔH relative to the lowest isomer listed (kJ/mol) |
| --- | --- |
| C=C(C(=O)O)C1(O/C=N/O)CC1 | 0 |
| CC(=O)O/C=C(\C1CC1)[N+](=O)[O-] | 94 |

C12H13NO3 (±1.1 kJ/mol):

| isomer | ΔH relative to the lowest isomer listed (kJ/mol) |
| --- | --- |
| CC(=O)C/C=N\OC(=O)Cc1ccccc1 | 0 |
| CC(=O)C/C=N/OC(=O)Cc1ccccc1 | 1 |

C6H12N2O2 (±0.8 kJ/mol):

| isomer | ΔH relative to the lowest isomer listed (kJ/mol) |
| --- | --- |
| C/N=C(/CCN)CC(=O)O | 0 |
| C/N=C(\CCN)CC(=O)O | 1 |